Electron affinities of radicals (calculated, isolated molecules, 298.15 K, from a machine-learned potential, ±0.5 kcal/mol)

| radical | anion | electron affinity (kcal/mol) |
| --- | --- | --- |
| [CH2]C(=O)Nc1cncs1 | [CH2-]C(=O)Nc1cncs1 | 51.2 |
| CC(=O)[N]c1cncs1 | CC(=O)[N-]c1cncs1 | 64.7 |